# Computed heats of reaction (gas phase, 298.15 K, ±3 kJ/mol)

reaction	type	heat of reaction (kJ/mol)	Gibbs energy of reaction (kJ/mol)
COCC(O)CCP(C)C -> COCC(O)C=CP(C)C + hydrogen, [H][H]	reverse of the hydrogenation of the C=C bond	120.0	82.4
COc1ccc(C(O)C=CC(C)(C)C)cc1Cl + hydrogen chloride, Cl -> COc1ccc(C(O)C=CC(C)(C)C)cc1 + chlorine, ClCl	reverse of the chlorination of the aromatic ring	117.4	114.0
COc1ccc(C=CC(C)O)cc1Cl + hydrogen chloride, Cl -> COc1ccc(C=CC(C)O)cc1 + chlorine, ClCl	reverse of the chlorination of the aromatic ring	113.0	109.7
CP(C)C(O)C=Cc1ccc(N)c([N+](=O)[O-])c1 + water, O -> CP(C)C(O)C=Cc1ccc(N)cc1 + nitric acid, O[N+](=O)[O-]	reverse of the nitration of the aromatic ring with nitric acid	135.3	126.8
CS(=O)(=O)C=CC(O)C=O + hydrogen, [H][H] -> CS(=O)(=O)C=CC(O)CO	reverse of the loss of hydrogen from the alcohol	-85.6	-47.7
CS(=O)C(O)C(Br)C(Br)c1ccco1 -> CS(=O)C(O)C=Cc1ccco1 + bromine, BrBr	reverse of the addition of bromine to the C=C bond	89.8	39.7
CSC(=O)C=CC(C)=O + hydrogen, [H][H] -> CSC(O)C=CC(C)=O	reverse of the loss of hydrogen from the alcohol	-33.2	4.8
CSC(O)C=CC(Cl)C(=O)O + hydrogen chloride, Cl -> CSC(O)C=CCC(=O)O + chlorine, ClCl	reverse of the chlorination of a saturated carbon	101.5	97.6